# Isomers (computed, gas phase, 298.15 K)

## C15H26FNO4S (±4 kJ/mol)

{"isomer": "CS(=O)(=O)[C@]1(COC2CCCC2)CCN[C@H]2CCO[C@]2(F)C1", "delta_h_relative_to_the_lowest_isomer_listed_kj_per_mol": 0.0}
{"isomer": "CC(C)(C)[C@]1(F)S[C@H](O)[C@H]2CC[C@H](CO)C[C@]2(C)[C@@H]1[N+](=O)[O-]", "delta_h_relative_to_the_lowest_isomer_listed_kj_per_mol": 176.3}

## C9H12O4Si (±3 kJ/mol)

{"isomer": "O=C(O)CCO[SiH2]Oc1ccccc1", "delta_h_relative_to_the_lowest_isomer_listed_kj_per_mol": 0.0}
{"isomer": "CC(=O)OCO[SiH2]Oc1ccccc1", "delta_h_relative_to_the_lowest_isomer_listed_kj_per_mol": 17.9}
{"isomer": "COC(=O)[SiH2]OCOc1ccccc1", "delta_h_relative_to_the_lowest_isomer_listed_kj_per_mol": 206.3}

## C5H11NOS (±1.5 kJ/mol)

{"isomer": "CCCSCC(N)=O", "delta_h_relative_to_the_lowest_isomer_listed_kj_per_mol": 0.0}
{"isomer": "CSCCCC(N)=O", "delta_h_relative_to_the_lowest_isomer_listed_kj_per_mol": 0.4}
{"isomer": "CCCC(=O)NCS", "delta_h_relative_to_the_lowest_isomer_listed_kj_per_mol": 11.7}
{"isomer": "CCSCNC(C)=O", "delta_h_relative_to_the_lowest_isomer_listed_kj_per_mol": 13.9}
{"isomer": "C/N=C(\\S)CCCO", "delta_h_relative_to_the_lowest_isomer_listed_kj_per_mol": 103.7}
{"isomer": "C=CCC[C@](N)(O)S", "delta_h_relative_to_the_lowest_isomer_listed_kj_per_mol": 106.7}
{"isomer": "CS[C@H]1CNCCO1", "delta_h_relative_to_the_lowest_isomer_listed_kj_per_mol": 125.1}
{"isomer": "CN1CCO[C@H](S)C1", "delta_h_relative_to_the_lowest_isomer_listed_kj_per_mol": 128.6}
{"isomer": "CSN1CCOCC1", "delta_h_relative_to_the_lowest_isomer_listed_kj_per_mol": 159.1}
{"isomer": "CSCN(C)/C=C\\O", "delta_h_relative_to_the_lowest_isomer_listed_kj_per_mol": 168.4}
{"isomer": "CC/C=N/C[S@](C)=O", "delta_h_relative_to_the_lowest_isomer_listed_kj_per_mol": 176.9}
{"isomer": "CN(C)/C=C/[S@](C)=O", "delta_h_relative_to_the_lowest_isomer_listed_kj_per_mol": 215.7}

## C17H30N4OSi (±1.4 kJ/mol)

{"isomer": "C[Si](C)(C)[C@H](OCC1NCCCN1)[C@H]1NCCc2ncccc21", "delta_h_relative_to_the_lowest_isomer_listed_kj_per_mol": 0.0}
{"isomer": "C[Si](C)(C)[C@H](OCC1NCCCN1)[C@@H]1NCCc2ncccc21", "delta_h_relative_to_the_lowest_isomer_listed_kj_per_mol": 14.0}

## C7H14S (±0.8 kJ/mol)

{"isomer": "CS/C=C\\CC(C)C", "delta_h_relative_to_the_lowest_isomer_listed_kj_per_mol": 0.0}
{"isomer": "CS/C=C/CC(C)C", "delta_h_relative_to_the_lowest_isomer_listed_kj_per_mol": 1.6}

## C15H27N3OS2Si (±1.3 kJ/mol)

{"isomer": "CC[C@]1([C@@H](O)c2nnc(S)cc2CN)CC[C@@H]([Si](C)(C)C)S1", "delta_h_relative_to_the_lowest_isomer_listed_kj_per_mol": 0.0}
{"isomer": "CC[C@]1([C@@H](O)c2nnc(S)cc2CN)CC[C@H]([Si](C)(C)C)S1", "delta_h_relative_to_the_lowest_isomer_listed_kj_per_mol": 5.0}
{"isomer": "CC[C@]1([C@H](O)c2nnc(S)cc2CN)CC[C@H]([Si](C)(C)C)S1", "delta_h_relative_to_the_lowest_isomer_listed_kj_per_mol": 7.0}
{"isomer": "CC[C@]1([C@H](O)c2nnc(S)cc2CN)CC[C@@H]([Si](C)(C)C)S1", "delta_h_relative_to_the_lowest_isomer_listed_kj_per_mol": 7.9}

## C13H24ClNO (±1.1 kJ/mol)

{"isomer": "CN(C)[C@H]1CCC[C@H]2CC[C@@H](Cl)OCC[C@@H]21", "delta_h_relative_to_the_lowest_isomer_listed_kj_per_mol": 0.0}
{"isomer": "CN(C)[C@H]1CCC[C@@H]2CC[C@H](Cl)OCC[C@@H]21", "delta_h_relative_to_the_lowest_isomer_listed_kj_per_mol": 3.5}
{"isomer": "CN(C)[C@H]1CCC[C@@H]2CC[C@H](Cl)OCC[C@H]21", "delta_h_relative_to_the_lowest_isomer_listed_kj_per_mol": 11.3}
{"isomer": "CN(C)[C@H]1CCC[C@@H]2CC[C@@H](Cl)OCC[C@H]21", "delta_h_relative_to_the_lowest_isomer_listed_kj_per_mol": 17.5}

## C9H15N7O (±1.1 kJ/mol)

{"isomer": "NN[C@]1(/C=N/c2ccnnc2)NCOC[C@@H]1N", "delta_h_relative_to_the_lowest_isomer_listed_kj_per_mol": 0.0}
{"isomer": "NN[C@]1(/C=N/c2ccnnc2)NCOC[C@H]1N", "delta_h_relative_to_the_lowest_isomer_listed_kj_per_mol": 0.0}
{"isomer": "NN[C@]1(/C=N\\c2ccnnc2)NCOC[C@H]1N", "delta_h_relative_to_the_lowest_isomer_listed_kj_per_mol": 15.7}
{"isomer": "NN[C@]1(/C=N\\c2ccnnc2)NCOC[C@@H]1N", "delta_h_relative_to_the_lowest_isomer_listed_kj_per_mol": 19.1}